# Calculated reaction thermochemistry (isolated molecules, 298.15 K, ±3 kJ/mol)

reaction: type; reaction enthalpy (kJ/mol); ΔG (kJ/mol)
O=Cc1ccc(C(=O)O)nn1 + methane, C → Cc1ccc(C=O)nn1 + formic acid, O=CO: exchange of groups with methane; 25; 13
O=Cc1ccc(C(F)(F)F)nn1 + nitric acid, O[N+](=O)[O-] → O=Cc1nnc(C(F)(F)F)cc1[N+](=O)[O-] + water, O: nitration of the aromatic ring with nitric acid; -70; -65